Calculated conformers (isolated molecules, atoms numbered as in the SMILES, hydrogens last, machine-learned potential, ±0.4 kJ/mol)

CP(C)C/C=C\c1ccncc1

| conformer | shape | relative energy (kJ/mol) |
| --- | --- | --- |
| 1 | C1-P2-C4-C5 66°; P2-C4-C5-C6 100°; C5-C6-C7-C8 141° | 0.0 |
| 2 | C1-P2-C4-C5 -73°; P2-C4-C5-C6 109°; C5-C6-C7-C8 52° | 1.2 |
| 3 | C1-P2-C4-C5 46°; P2-C4-C5-C6 101°; C5-C6-C7-C8 50° | 2.4 |
| 4 | C1-P2-C4-C5 179°; P2-C4-C5-C6 126°; C5-C6-C7-C8 -46° | 4.1 |
| 5 | C1-P2-C4-C5 -68°; P2-C4-C5-C6 -110°; C5-C6-C7-C8 132° | 7.2 |

CS(=O)(=O)/C=C\CC(=O)O

| conformer | shape | relative energy (kJ/mol) |
| --- | --- | --- |
| 1 | C1-S2-C5-C6 106°; C5-C6-C7-C8 -67°; C6-C7-C8-O9 -3°; C7-C8-O10-H18 -179° | 0.0 |
| 2 | C1-S2-C5-C6 86°; C5-C6-C7-C8 101°; C6-C7-C8-O9 100°; C7-C8-O10-H18 0°; hydrogen bond O10-H···O4 1.82 Å | 4.9 |
| 3 | C1-S2-C5-C6 -99°; C5-C6-C7-C8 117°; C6-C7-C8-O9 -14°; C7-C8-O10-H18 178° | 5.4 |
| 4 | C1-S2-C5-C6 -158°; C5-C6-C7-C8 103°; C6-C7-C8-O9 99°; C7-C8-O10-H18 0°; hydrogen bond O10-H···O3 1.81 Å | 8.0 |

CS(=O)(=O)/C=C\CC1CC1

| conformer | shape | relative energy (kJ/mol) |
| --- | --- | --- |
| 1 | C1-S2-C5-C6 84°; C5-C6-C7-C8 115°; C6-C7-C8-C9 -82° | 0.0 |
| 2 | C1-S2-C5-C6 79°; C5-C6-C7-C8 117°; C6-C7-C8-C9 -81° | 0.0 |
| 3 | C1-S2-C5-C6 113°; C5-C6-C7-C8 -106°; C6-C7-C8-C9 155° | 1.7 |
| 4 | C1-S2-C5-C6 -82°; C5-C6-C7-C8 -108°; C6-C7-C8-C9 -80° | 1.8 |
| 5 | C1-S2-C5-C6 176°; C5-C6-C7-C8 118°; C6-C7-C8-C9 -81° | 5.3 |

CS(=O)(=O)/C=C/CCCl

| conformer | shape | relative energy (kJ/mol) |
| --- | --- | --- |
| 1 | C1-S2-C5-C6 111°; C5-C6-C7-C8 119°; C6-C7-C8-Cl9 -65° | 0.0 |
| 2 | C1-S2-C5-C6 114°; C5-C6-C7-C8 1°; C6-C7-C8-Cl9 69° | 1.0 |
| 3 | C1-S2-C5-C6 -113°; C5-C6-C7-C8 116°; C6-C7-C8-Cl9 178° | 2.3 |
| 4 | C1-S2-C5-C6 -114°; C5-C6-C7-C8 -1°; C6-C7-C8-Cl9 -180° | 3.6 |

CS(=O)(=O)/C=C\CCCl

| conformer | shape | relative energy (kJ/mol) |
| --- | --- | --- |
| 1 | C1-S2-C5-C6 89°; C5-C6-C7-C8 -127°; C6-C7-C8-Cl9 65° | 0.0 |
| 2 | C1-S2-C5-C6 94°; C5-C6-C7-C8 96°; C6-C7-C8-Cl9 61° | 0.7 |
| 3 | C1-S2-C5-C6 128°; C5-C6-C7-C8 -90°; C6-C7-C8-Cl9 -59° | 2.9 |
| 4 | C1-S2-C5-C6 85°; C5-C6-C7-C8 95°; C6-C7-C8-Cl9 173° | 3.3 |
| 5 | C1-S2-C5-C6 118°; C5-C6-C7-C8 -121°; C6-C7-C8-Cl9 -61° | 3.8 |

CS(=O)(=O)/C=C/CCN

| conformer | shape | relative energy (kJ/mol) |
| --- | --- | --- |
| 1 | C1-S2-C5-C6 114°; C5-C6-C7-C8 114°; C6-C7-C8-N9 -65°; C7-C8-N9-H19 67° | 0.0 |
| 2 | C1-S2-C5-C6 114°; C5-C6-C7-C8 -110°; C6-C7-C8-N9 64°; C7-C8-N9-H19 -59° | 0.1 |
| 3 | C1-S2-C5-C6 -113°; C5-C6-C7-C8 8°; C6-C7-C8-N9 -68°; C7-C8-N9-H19 -63° | 1.7 |
| 4 | C1-S2-C5-C6 114°; C5-C6-C7-C8 -117°; C6-C7-C8-N9 -179°; C7-C8-N9-H19 70° | 2.3 |
| 5 | C1-S2-C5-C6 -111°; C5-C6-C7-C8 127°; C6-C7-C8-N9 66°; C7-C8-N9-H19 76° | 2.5 |